Computed positions (Å), relaxed molecules. Atoms in no particular order

atom x y z
H1 -1.806 0.338 -0.178
H2 0.931 2.175 2.666
C3 -0.911 -0.191 -0.470
C4 1.173 1.256 2.145
H5 2.110 1.352 1.605
O6 0.093 1.040 1.229
C7 -1.020 -1.475 -1.254
H8 1.246 0.425 2.842
C9 0.230 -0.060 0.470
O10 1.163 -0.817 0.549
C11 -0.628 -0.227 -1.954
H12 -1.349 0.266 -2.586
H13 -0.228 -2.182 -1.061
H14 -2.001 -1.879 -1.442
Cl15 0.996 -0.021 -2.564

Bonds of each atom but hydrogen, with their lengths:
C3: H1 1.080, C7 1.508, C9 1.484, C11 1.511
C4: H2 1.084, H5 1.086, O6 1.433, H8 1.087
O6: C4 1.433, C9 1.343
C7: C3 1.508, C11 1.484, H13 1.079, H14 1.077
C9: C3 1.484, O6 1.343, O10 1.204
O10: C9 1.204
C11: C3 1.511, C7 1.484, H12 1.078, Cl15 1.747
Cl15: C11 1.747

Double bond: C9=O10

SMILES: COC(=O)[C@@H]1C[C@@H]1Cl

Atoms in the order of the SMILES: C4, O6, C9, O10, C3, C7, C11, Cl15

atom x y z
H1 2.321 -0.517 1.425
C2 2.299 -2.445 0.454
C3 -0.062 -1.568 -0.744
N4 -2.302 2.311 -0.041
H5 -0.090 -3.474 -1.712
C6 -0.881 2.652 -0.016
C7 -0.601 1.179 -0.437
C8 -2.142 0.988 -0.357
O9 0.205 0.512 0.487
C10 1.809 -1.180 0.743
H11 -0.568 3.407 -0.733
O12 0.517 3.806 1.536
H13 -1.004 -1.251 -1.168
C14 0.450 -2.832 -1.030
O15 -2.913 0.084 -0.521
C16 0.634 -0.750 0.136
H17 -3.129 2.875 0.055
H18 -0.821 2.441 2.192
C19 1.625 -3.275 -0.438
H20 -0.217 1.081 -1.454
H21 2.009 -4.258 -0.663
H22 3.212 -2.781 0.924
C23 -0.352 2.992 1.359

Bonds of each atom but hydrogen, with their lengths:
C2: C10 1.387, C19 1.392, H22 1.080
C3: H13 1.081, C14 1.393, C16 1.389
N4: C6 1.462, C8 1.370, H17 1.006
C6: N4 1.462, C7 1.557, H11 1.087, C23 1.512
C7: C6 1.557, C8 1.555, O9 1.396, H20 1.091
C8: N4 1.370, C7 1.555, O15 1.199
O9: C7 1.396, C16 1.378
C10: H1 1.080, C2 1.387, C16 1.391
O12: C23 1.204
C14: C3 1.393, H5 1.081, C19 1.388
O15: C8 1.199
C16: C3 1.389, O9 1.378, C10 1.391
C19: C2 1.392, C14 1.388, H21 1.079
C23: C6 1.512, O12 1.204, H18 1.103

Double bonds: C8=O15, O12=C23
Aromatic bonds: C2:C10, C2:C19, C3:C14, C3:C16, C10:C16, C14:C19

SMILES: O=C[C@@H]1NC(=O)[C@@H]1Oc1ccccc1

Atoms in the order of the SMILES: O12, C23, C6, N4, C8, O15, C7, O9, C16, C3, C14, C19, C2, C10

atom x y z
H1 -2.864 -1.900 -0.592
O2 -0.442 -2.702 -1.443
C3 -2.319 -1.731 0.337
O4 1.004 -1.064 -1.293
C5 -1.052 -0.930 0.056
N6 1.240 0.178 -0.653
C7 2.850 1.956 -0.505
H8 1.813 2.054 1.237
H9 -2.057 -2.716 0.721
H10 -1.291 0.060 -0.331
C11 -0.180 -1.649 -0.936
H12 3.825 1.786 -0.041
N13 1.994 2.646 0.437
H14 1.091 2.821 0.016
H15 3.042 2.610 -1.357
C16 2.361 0.640 -1.037
C17 -3.856 -0.434 2.086
H18 -0.486 -0.758 0.970
H19 -4.466 0.085 2.783
C20 -3.174 -1.036 1.295
H21 2.971 0.089 -1.749

Bonds of each atom but hydrogen, with their lengths:
O2: C11 1.198
C3: H1 1.090, C5 1.525, H9 1.089, C20 1.460
O4: N6 1.417, C11 1.368
C5: C3 1.525, H10 1.089, C11 1.504, H18 1.089
N6: O4 1.417, C16 1.272
C7: H12 1.093, N13 1.448, H15 1.091, C16 1.501
C11: O2 1.198, O4 1.368, C5 1.504
N13: C7 1.448, H8 1.012, H14 1.012
C16: N6 1.272, C7 1.501, H21 1.087
C17: H19 1.062, C20 1.205
C20: C3 1.460, C17 1.205

Double bonds: O2=C11, N6=C16
Triple bond: C17#C20

SMILES: C#CCCC(=O)O/N=C/CN

Atoms in the order of the SMILES: C17, C20, C3, C5, C11, O2, O4, N6, C16, C7, N13

atom x y z
H1 3.023 2.898 -0.956
H2 -1.857 -0.576 2.222
O3 3.094 0.840 -0.739
C4 -3.564 -0.745 -1.150
O5 0.472 0.373 -1.907
H6 0.586 -1.498 2.170
H7 4.077 1.997 -2.067
C8 0.734 0.141 -0.755
N9 -4.326 -0.622 -0.057
C10 -1.513 -0.750 0.095
H11 2.647 0.182 2.005
H12 0.180 0.211 2.047
C13 3.115 1.994 -1.565
H14 -4.303 -0.474 1.991
C15 -3.683 -0.566 1.109
C16 -2.299 -0.623 1.238
C17 0.654 -0.624 1.527
H18 1.608 1.700 0.405
C19 2.095 -0.251 1.175
H20 0.287 -1.822 -0.212
H21 -4.094 -0.789 -2.092
C22 1.927 0.719 0.017
H23 -1.626 -0.912 -2.051
C24 -0.013 -0.836 0.165
H25 2.644 -1.122 0.815
C26 -2.179 -0.819 -1.128
H27 2.314 1.969 -2.302

Bonds of each atom but hydrogen, with their lengths:
O3: C13 1.419, C22 1.396
C4: N9 1.338, H21 1.082, C26 1.387
O5: C8 1.204
C8: O5 1.204, C22 1.534, C24 1.536
N9: C4 1.338, C15 1.333
C10: C16 1.393, C24 1.504, C26 1.394
C13: H1 1.094, O3 1.419, H7 1.085, H27 1.089
C15: N9 1.333, H14 1.082, C16 1.391
C16: H2 1.080, C10 1.393, C15 1.391
C17: H6 1.087, H12 1.092, C19 1.530, C24 1.531
C19: H11 1.087, C17 1.530, C22 1.520, H25 1.091
C22: O3 1.396, C8 1.534, H18 1.102, C19 1.520
C24: C8 1.536, C10 1.504, C17 1.531, H20 1.097
C26: C4 1.387, C10 1.394, H23 1.080

Double bond: O5=C8
Aromatic bonds: C4:N9, C4:C26, N9:C15, C10:C16, C10:C26, C15:C16

SMILES: CO[C@@H]1CC[C@@H](c2ccncc2)C1=O

Atoms in the order of the SMILES: C13, O3, C22, C19, C17, C24, C10, C26, C4, N9, C15, C16, C8, O5